Computed binding of pairs of molecules (isolated molecules, best geometry found, against the relaxed molecules far apart, ±0.004 eV)

pair: binding energy (eV) | closest contact
- CC(C)=O (acetone) with CC(=O)O (acetic acid): 0.415 | O···H 1.78 Å
- Fc1ccccc1 (fluorobenzene) with NC(N)=O (urea): 0.192 | C···H 2.63 Å

18
CC(C)=O and CC(=O)O, binding energy 0.415 eV
C 1.35 -3.02 -0.69
C 0.85 -1.64 -0.34
C 1.47 -0.97 0.85
O -0.02 -1.11 -1.01
H 0.85 -3.39 -1.57
H 2.43 -2.99 -0.85
H 1.17 -3.69 0.15
H 1.43 -1.63 1.71
H 0.97 -0.03 1.07
H 2.53 -0.79 0.64
C -2.08 3.25 0.14
C -1.29 1.97 0.20
O -0.64 1.61 1.16
O -1.38 1.28 -0.93
H -2.06 3.73 1.11
H -1.64 3.90 -0.61
H -3.10 3.04 -0.16
H -0.84 0.46 -0.85

20
Fc1ccccc1 and NC(N)=O, binding energy 0.192 eV
F 2.42 0.75 -2.00
C 1.44 1.29 -1.26
C 1.15 0.73 -0.03
C 0.13 1.30 0.74
C -0.57 2.40 0.26
C -0.26 2.94 -0.98
C 0.75 2.39 -1.76
H 1.70 -0.13 0.33
H -0.10 0.86 1.69
H -1.36 2.84 0.86
H -0.80 3.80 -1.35
H 1.02 2.78 -2.72
N -0.51 -3.84 1.17
C -0.39 -2.47 1.08
N -1.15 -1.91 0.08
O 0.31 -1.82 1.83
H -0.14 -4.21 2.03
H -1.38 -4.25 0.88
H -1.36 -2.48 -0.72
H -0.89 -0.96 -0.13